Calculated positions (Å), displacements from the relaxed shape (Å), forces (meV/Å, ±9) and work on the way back, half of force times distance (meV), a distorted molecule. Atoms in the order of the SMILES, hydrogens last

## OB(O)C[C@@H](O)c1cccs1

atom x y z dx dy dz Fx Fy Fz work
O1 -1.668 1.252 2.690 0.000 0.000 0.000 3 5 -1 0
B2 -0.851 1.966 1.870 0.000 0.000 0.000 -10 27 9 0
O3 -0.604 3.275 2.159 0.000 0.000 0.000 4 -11 7 0
C4 -0.179 1.352 0.574 0.000 0.000 0.000 20 -3 -18 0
C5 -0.015 -0.164 0.606 0.000 0.000 0.000 154 200 -104 0
O6 -1.252 -0.819 0.915 0.000 0.000 0.000 15 -30 -52 0
C7 0.553 -0.744 -0.661 0.000 0.000 0.000 342 -101 -595 0
C8 0.385 -2.018 -1.132 0.000 0.000 0.000 16 -407 -244 0
C9 1.081 -2.255 -2.349 0.000 0.000 0.000 -382 -860 90 0
C10 1.770 -1.156 -2.774 0.000 0.000 0.000 400 -3194 -2436 0
S11 1.583 0.062 -1.795 0.017 -0.105 -0.085 -525 4601 3401 391
H12 -1.787 0.359 2.342 0.000 0.000 0.000 -5 -3 6 0
H13 -1.082 3.555 2.943 0.000 0.000 0.000 1 -7 -10 0
H14 -0.781 1.625 -0.300 0.000 0.000 0.000 -4 -1 -4 0
H15 0.794 1.825 0.421 0.000 0.000 0.000 9 -15 -20 0
H16 0.635 -0.433 1.440 0.000 0.000 0.000 -2 -13 7 0
H17 -1.800 -0.787 0.124 0.000 0.000 0.000 2 9 8 0
H18 -0.212 -2.755 -0.617 0.000 0.000 0.000 8 -36 -33 0
H19 1.069 -3.193 -2.881 0.000 0.000 0.000 -26 -43 20 0
H20 2.377 -1.050 -3.657 0.000 0.000 0.000 -19 -118 -33 0

Sum of the work: 391 meV. Energy above the relaxed shape: 354 meV